One bond to hydrogen stretched or pressed, computed positions (Å) and forces (eV/Å, ±0.009). Atoms in the order of the SMILES, hydrogens last

| molecule | bond | relaxed length (Å) | length (Å) | force on H, away from its neighbour (eV/Å) | energy above the relaxed shape (eV) |
| --- | --- | --- | --- | --- | --- |
| C[Si](C)(C)[C@H]1C[C@H]1/C=C/C(N)=O | C3–H16 | 1.091 | 1.200 | -2.626 | 0.159 |
| C#C[C@@H]1C=C[C@H](CCO)C=C1 | C3–H13 | 1.096 | 0.964 | 6.186 | 0.357 |
| C=CCCC(=O)SCN(C)C | C10–H23 | 1.089 | 1.198 | -2.658 | 0.162 |
| CO[C@H]1C(=O)OC[C@H]1Br | C3–H13 | 1.092 | 1.310 | -3.849 | 0.520 |

C[Si](C)(C)[C@H]1C[C@H]1/C=C/C(N)=O

| atom | x (Å) | y (Å) | z (Å) | Fx (eV/Å) | Fy (eV/Å) | Fz (eV/Å) |
| --- | --- | --- | --- | --- | --- | --- |
| C1 | 2.479 | 0.028 | 0.189 | 0.021 | 0.017 | -0.007 |
| Si2 | 1.260 | -1.132 | -0.623 | 0.013 | -0.028 | 0.109 |
| C3 | 2.151 | -2.709 | -1.088 | 0.849 | -1.054 | 1.904 |
| C4 | 0.536 | -0.335 | -2.147 | 0.023 | -0.039 | -0.015 |
| C5 | -0.108 | -1.626 | 0.554 | -0.016 | -0.007 | 0.003 |
| C6 | -0.105 | -1.281 | 2.021 | 0.015 | 0.002 | -0.024 |
| C7 | -1.152 | -0.669 | 1.129 | -0.005 | -0.007 | 0.020 |
| C8 | -1.078 | 0.757 | 0.810 | -0.005 | 0.009 | -0.007 |
| C9 | -2.124 | 1.550 | 0.563 | 0.025 | 0.029 | -0.006 |
| C10 | -1.897 | 2.978 | 0.228 | -0.037 | -0.027 | 0.010 |
| N11 | -3.035 | 3.703 | 0.029 | 0.014 | -0.034 | 0.003 |
| O12 | -0.790 | 3.473 | 0.114 | -0.001 | 0.006 | -0.002 |
| H13 | 2.887 | -0.399 | 1.106 | -0.008 | -0.008 | -0.004 |
| H14 | 3.315 | 0.204 | -0.492 | -0.008 | 0.000 | 0.007 |
| H15 | 2.050 | 1.002 | 0.428 | 0.001 | -0.004 | -0.005 |
| H16 | 2.584 | -3.262 | -0.115 | -0.943 | 1.199 | -2.137 |
| H17 | 2.989 | -2.503 | -1.757 | 0.035 | -0.051 | 0.080 |
| H18 | 1.482 | -3.404 | -1.599 | 0.032 | -0.059 | 0.081 |
| H19 | -0.205 | -0.986 | -2.613 | -0.007 | -0.003 | -0.007 |
| H20 | 0.047 | 0.608 | -1.903 | -0.006 | 0.016 | 0.010 |
| H21 | 1.313 | -0.130 | -2.885 | 0.000 | 0.006 | -0.005 |
| H22 | -0.532 | -2.602 | 0.338 | 0.012 | 0.010 | 0.000 |
| H23 | 0.674 | -0.622 | 2.380 | -0.008 | -0.004 | 0.004 |
| H24 | -0.433 | -2.028 | 2.728 | 0.003 | 0.007 | -0.002 |
| H25 | -2.152 | -1.071 | 1.222 | 0.000 | 0.002 | -0.009 |
| H26 | -0.097 | 1.218 | 0.762 | 0.000 | -0.005 | 0.001 |
| H27 | -3.139 | 1.171 | 0.593 | -0.011 | -0.003 | -0.001 |
| H28 | -2.941 | 4.690 | -0.122 | -0.002 | 0.026 | -0.002 |
| H29 | -3.938 | 3.326 | 0.242 | 0.014 | 0.006 | -0.001 |

C#C[C@@H]1C=C[C@H](CCO)C=C1

| atom | x (Å) | y (Å) | z (Å) | Fx (eV/Å) | Fy (eV/Å) | Fz (eV/Å) |
| --- | --- | --- | --- | --- | --- | --- |
| C1 | -1.319 | -1.922 | 2.630 | -0.007 | 0.023 | -0.016 |
| C2 | -1.539 | -0.997 | 1.889 | 0.122 | -0.111 | 0.043 |
| C3 | -1.770 | 0.118 | 0.959 | 5.404 | -2.025 | -1.047 |
| C4 | -1.719 | -0.377 | -0.462 | 0.100 | -0.026 | -0.086 |
| C5 | -0.830 | 0.053 | -1.358 | -0.027 | -0.016 | 0.019 |
| C6 | 0.221 | 1.085 | -1.078 | 0.017 | 0.003 | 0.015 |
| C7 | 1.646 | 0.551 | -1.324 | -0.009 | -0.019 | 0.017 |
| C8 | 2.068 | -0.594 | -0.414 | 0.028 | 0.031 | -0.009 |
| O9 | 1.453 | -1.829 | -0.740 | -0.045 | -0.019 | -0.005 |
| C10 | 0.091 | 1.653 | 0.302 | 0.010 | 0.019 | 0.017 |
| C11 | -0.782 | 1.228 | 1.213 | 0.096 | -0.010 | -0.003 |
| H12 | -1.127 | -2.735 | 3.286 | -0.002 | -0.005 | 0.002 |
| H13 | -2.657 | 0.452 | 1.136 | -5.690 | 2.158 | 1.112 |
| H14 | -2.446 | -1.132 | -0.733 | -0.003 | 0.001 | -0.004 |
| H15 | -0.847 | -0.363 | -2.358 | -0.003 | -0.004 | -0.015 |
| H16 | 0.080 | 1.902 | -1.795 | -0.006 | 0.003 | -0.007 |
| H17 | 2.347 | 1.378 | -1.184 | 0.005 | 0.008 | 0.000 |
| H18 | 1.735 | 0.222 | -2.361 | 0.007 | -0.005 | -0.010 |
| H19 | 1.881 | -0.333 | 0.632 | -0.002 | 0.000 | 0.009 |
| H20 | 3.138 | -0.762 | -0.525 | -0.008 | 0.003 | 0.001 |
| H21 | 0.524 | -1.767 | -0.503 | 0.026 | -0.003 | -0.005 |
| H22 | 0.775 | 2.452 | 0.565 | -0.006 | -0.005 | -0.013 |
| H23 | -0.802 | 1.671 | 2.201 | -0.006 | -0.002 | -0.019 |

C=CCCC(=O)SCN(C)C

| atom | x (Å) | y (Å) | z (Å) | Fx (eV/Å) | Fy (eV/Å) | Fz (eV/Å) |
| --- | --- | --- | --- | --- | --- | --- |
| C1 | -2.892 | 3.418 | 1.639 | -0.041 | -0.008 | -0.039 |
| C2 | -1.787 | 2.979 | 1.038 | 0.005 | 0.007 | -0.018 |
| C3 | -0.453 | 2.867 | 1.708 | 0.002 | -0.008 | 0.012 |
| C4 | 0.048 | 1.425 | 1.762 | -0.008 | -0.009 | -0.014 |
| C5 | 0.353 | 0.865 | 0.388 | 0.005 | 0.030 | -0.001 |
| O6 | 0.579 | 1.554 | -0.579 | -0.001 | -0.009 | 0.001 |
| S7 | 0.382 | -0.903 | 0.334 | -0.006 | -0.024 | -0.006 |
| C8 | 0.874 | -1.079 | -1.464 | 0.011 | 0.019 | -0.001 |
| N9 | 1.092 | -2.422 | -1.872 | 0.020 | -0.119 | -0.004 |
| C10 | 2.221 | -3.051 | -1.214 | 0.417 | -2.065 | -1.079 |
| C11 | -0.102 | -3.244 | -1.811 | -0.001 | -0.013 | 0.011 |
| H12 | -2.882 | 3.736 | 2.673 | 0.007 | 0.001 | 0.018 |
| H13 | -3.833 | 3.475 | 1.110 | 0.026 | 0.002 | 0.022 |
| H14 | -1.829 | 2.675 | -0.002 | -0.001 | 0.002 | 0.010 |
| H15 | -0.520 | 3.256 | 2.724 | 0.001 | 0.000 | -0.006 |
| H16 | 0.280 | 3.466 | 1.167 | 0.000 | 0.003 | 0.001 |
| H17 | -0.674 | 0.774 | 2.257 | 0.009 | 0.006 | 0.005 |
| H18 | 0.978 | 1.364 | 2.333 | 0.000 | 0.004 | 0.005 |
| H19 | 1.776 | -0.486 | -1.584 | 0.007 | 0.008 | 0.001 |
| H20 | 0.070 | -0.627 | -2.039 | 0.013 | -0.011 | 0.009 |
| H21 | 2.039 | -3.237 | -0.147 | 0.009 | -0.093 | -0.060 |
| H22 | 3.098 | -2.414 | -1.309 | 0.027 | -0.060 | -0.047 |
| H23 | 2.453 | -4.099 | -1.747 | -0.507 | 2.320 | 1.193 |
| H24 | 0.098 | -4.202 | -2.288 | 0.005 | 0.013 | 0.002 |
| H25 | -0.912 | -2.751 | -2.346 | -0.004 | 0.008 | -0.001 |
| H26 | -0.432 | -3.433 | -0.780 | 0.005 | 0.000 | -0.016 |

CO[C@H]1C(=O)OC[C@H]1Br

| atom | x (Å) | y (Å) | z (Å) | Fx (eV/Å) | Fy (eV/Å) | Fz (eV/Å) |
| --- | --- | --- | --- | --- | --- | --- |
| C1 | 0.345 | -0.192 | 2.285 | 0.040 | -0.010 | 0.056 |
| O2 | -0.342 | -0.441 | 1.066 | -0.002 | 0.396 | -0.165 |
| C3 | -0.156 | 0.576 | 0.118 | -0.542 | 2.854 | 1.482 |
| C4 | 1.248 | 0.433 | -0.489 | 0.049 | 0.188 | 0.125 |
| O5 | 2.274 | 0.881 | -0.073 | -0.001 | -0.038 | -0.023 |
| O6 | 1.177 | -0.353 | -1.591 | 0.004 | 0.027 | 0.027 |
| C7 | -0.183 | -0.761 | -1.825 | -0.025 | -0.014 | 0.034 |
| C8 | -1.005 | 0.296 | -1.103 | -0.090 | 0.132 | 0.046 |
| Br9 | -2.808 | -0.268 | -0.753 | 0.018 | 0.001 | 0.001 |
| H10 | 0.012 | 0.754 | 2.722 | -0.005 | -0.017 | -0.046 |
| H11 | 1.424 | -0.156 | 2.136 | 0.001 | 0.008 | -0.001 |
| H12 | 0.090 | -1.009 | 2.950 | -0.003 | -0.020 | -0.001 |
| H13 | -0.334 | 1.766 | 0.636 | 0.546 | -3.488 | -1.533 |
| H14 | -0.342 | -1.746 | -1.392 | 0.001 | -0.002 | -0.006 |
| H15 | -0.351 | -0.782 | -2.897 | 0.002 | 0.003 | 0.003 |
| H16 | -1.076 | 1.199 | -1.705 | 0.007 | -0.018 | 0.004 |